**Computed conformers (gas phase, atoms numbered as in the SMILES, hydrogens last, machine-learned potential, ±0.4 kJ/mol)**

**CSC/C(=N\O)P(C)C**

conformer: shape, energy above the lowest (kJ/mol)
1: C1-S2-C3-C4 61°; S2-C3-C4-N5 -100°; C4-N5-O6-H15 -177°; C3-C4-P7-C8 -81°, 0.00
2: C1-S2-C3-C4 60°; S2-C3-C4-N5 -105°; C4-N5-O6-H15 -178°; C3-C4-P7-C8 163°, 1.63
3: C1-S2-C3-C4 -61°; S2-C3-C4-N5 102°; C4-N5-O6-H15 179°; C3-C4-P7-C8 -170°, 1.73
4: C1-S2-C3-C4 60°; S2-C3-C4-N5 -103°; C4-N5-O6-H15 -176°; C3-C4-P7-C8 8°, 2.88
5: C1-S2-C3-C4 -83°; S2-C3-C4-N5 -79°; C4-N5-O6-H15 179°; C3-C4-P7-C8 72°, 4.16

**CSC/C(=N/O)[N+](=O)[O-]**

1: C1-S2-C3-C4 -59°; S2-C3-C4-N5 122°; C4-N5-O6-H15 -178°; C3-C4-N7-O8 110°, 0.00
2: C1-S2-C3-C4 -165°; S2-C3-C4-N5 -117°; C4-N5-O6-H15 179°; C3-C4-N7-O8 65°, 11.24
3: C1-S2-C3-C4 62°; S2-C3-C4-N5 60°; C4-N5-O6-H15 179°; C3-C4-N7-O8 89°, 14.04

**CSC/C(=N\O)[N+](=O)[O-]**

1: C1-S2-C3-C4 -65°; S2-C3-C4-N5 108°; C4-N5-O6-H15 178°; C3-C4-N7-O8 147°, 0.00
2: C1-S2-C3-C4 71°; S2-C3-C4-N5 89°; C4-N5-O6-H15 179°; C3-C4-N7-O8 155°, 4.03
3: C1-S2-C3-C4 -80°; S2-C3-C4-N5 -86°; C4-N5-O6-H15 179°; C3-C4-N7-O8 -172°, 4.31
4: C1-S2-C3-C4 161°; S2-C3-C4-N5 99°; C4-N5-O6-H15 180°; C3-C4-N7-O8 -22°, 10.38